# Reaction thermochemistry, calculated (gas phase, 298.15 K, ±0.02 eV)

reaction	type	ΔH (eV)
CCCNCC + C → CCC + CCNC	exchange of groups with methane	0.190
CCCNCC + ClCl → CCCNC(C)Cl + Cl	chlorination of a saturated carbon	-1.621
CCCNCC + ClCl → CCNCC(C)Cl + Cl	chlorination of a saturated carbon	-1.428